Relaxed molecules: calculated positions (nm); atoms in the order of the SMILES, hydrogens last

C1: at (-0.3054, 0.0940, -0.0286)
C2: at (-0.1611, 0.0993, 0.0199)
C3: at (-0.0997, 0.2359, -0.0082)
C4: at (-0.0800, -0.0114, -0.0460)
C5: at (0.0573, -0.0325, 0.0130)
O6: at (0.0912, 0.0125, 0.1198)
C7: at (0.1524, -0.1166, -0.0713)
C8: at (0.2770, -0.1501, 0.0054)
O9: at (0.3827, -0.0939, -0.0072)
N10: at (0.2535, -0.2568, 0.0962)
N11: at (0.3536, -0.2796, 0.1678)
N12: at (0.4384, -0.3067, 0.2361)
H13: at (-0.3651, 0.1719, 0.0186)
H14: at (-0.3515, -0.0022, -0.0061)
H15: at (-0.3103, 0.1092, -0.1366)
H16: at (-0.1591, 0.0820, 0.1277)
H17: at (-0.0993, 0.2560, -0.1156)
H18: at (-0.1574, 0.3147, 0.0401)
H19: at (0.0026, 0.2419, 0.0285)
H20: at (-0.1317, -0.1077, -0.0371)
H21: at (-0.0697, 0.0068, -0.1535)
H22: at (0.1012, -0.2074, -0.1032)
H23: at (0.1800, -0.0593, -0.1597)

Bonds of each atom but hydrogen, with their lengths:
C1: C2 0.1523, H13 0.1089, H14 0.1090, H15 0.1092
C2: C1 0.1523, C3 0.1524, C4 0.1522, H16 0.1092
C3: C2 0.1524, H17 0.1093, H18 0.1090, H19 0.1088
C4: C2 0.1522, C5 0.1509, H20 0.1097, H21 0.1095
C5: C4 0.1509, O6 0.1207, C7 0.1524
O6: C5 0.1207
C7: C5 0.1524, C8 0.1501, H22 0.1090, H23 0.1089
C8: C7 0.1501, O9 0.1204, N10 0.1421
O9: C8 0.1204
N10: C8 0.1421, N11 0.1252
N11: N10 0.1252, N12 0.1122
N12: N11 0.1122

Double bonds: C5=O6, C8=O9, N10=N11, N11=N12

SMILES: CC(C)CC(=O)CC(=O)N=[N+]=[N-]


N1: at (-0.3515, 0.0423, 0.0677)
N2: at (-0.2544, -0.0154, 0.0699)
N3: at (-0.1559, -0.0901, 0.0794)
C4: at (-0.0373, -0.0393, 0.0270)
C5: at (0.0861, -0.0950, 0.0229)
C6: at (0.1690, 0.0021, -0.0423)
C7: at (0.0896, 0.1074, -0.0720)
O8: at (-0.0388, 0.0836, -0.0298)
H9: at (0.1136, -0.1915, 0.0613)
H10: at (0.2740, -0.0061, -0.0641)
H11: at (0.1057, 0.2019, -0.1201)

Bonds of each atom but hydrogen, with their lengths:
N1: N2 0.1130
N2: N1 0.1130, N3 0.1240
N3: N2 0.1240, C4 0.1393
C4: N3 0.1393, C5 0.1355, O8 0.1354
C5: C4 0.1355, C6 0.1434, H9 0.1074
C6: C5 0.1434, C7 0.1352, H10 0.1076
C7: C6 0.1352, O8 0.1372, H11 0.1073
O8: C4 0.1354, C7 0.1372

Double bonds: N1=N2, N2=N3
Aromatic bonds: C4:C5, C4:O8, C5:C6, C6:C7, C7:O8

SMILES: [N-]=[N+]=Nc1ccco1


C1: at (-0.2756, 0.0566, -0.2976)
C2: at (-0.2697, 0.0119, -0.1723)
C3: at (-0.2203, 0.0933, -0.0561)
C4: at (-0.0933, 0.0310, -0.0015)
O5: at (-0.0963, -0.0491, 0.0895)
C6: at (0.0358, 0.0698, -0.0695)
C7: at (0.1539, -0.0067, -0.0135)
C8: at (0.1879, 0.0397, 0.1263)
O9: at (0.1692, 0.1537, 0.1631)
C10: at (0.2485, -0.0591, 0.2206)
C11: at (0.1778, -0.1851, 0.2461)
O12: at (0.2951, -0.1820, 0.1651)
H13: at (-0.2461, 0.1578, -0.3224)
H14: at (-0.3108, -0.0061, -0.3781)
H15: at (-0.2999, -0.0897, -0.1498)
H16: at (-0.2938, 0.0936, 0.0243)
H17: at (-0.2010, 0.1956, -0.0883)
H18: at (0.0241, 0.0535, -0.1769)
H19: at (0.0496, 0.1772, -0.0551)
H20: at (0.2432, 0.0104, -0.0741)
H21: at (0.1362, -0.1140, -0.0141)
H22: at (0.3099, -0.0160, 0.2986)
H23: at (0.1901, -0.2321, 0.3427)
H24: at (0.0852, -0.2040, 0.1935)

Bonds of each atom but hydrogen, with their lengths:
C1: C2 0.1332, H13 0.1083, H14 0.1079
C2: C1 0.1332, C3 0.1502, H15 0.1084
C3: C2 0.1502, C4 0.1516, H16 0.1089, H17 0.1090
C4: C3 0.1516, O5 0.1213, C6 0.1510
O5: C4 0.1213
C6: C4 0.1510, C7 0.1514, H18 0.1093, H19 0.1092
C7: C6 0.1514, C8 0.1512, H20 0.1093, H21 0.1088
C8: C7 0.1512, O9 0.1212, C10 0.1494
O9: C8 0.1212
C10: C8 0.1494, C11 0.1467, O12 0.1427, H22 0.1082
C11: C10 0.1467, O12 0.1426, H23 0.1081, H24 0.1082
O12: C10 0.1427, C11 0.1426

Double bonds: C1=C2, C4=O5, C8=O9

SMILES: C=CCC(=O)CCC(=O)[C@H]1CO1